Calculated positions (Å) and forces (kcal/mol/Å, ±0.2), a distorted molecule. Atoms in the order of the SMILES, hydrogens last

CC(=O)C/C=C\C=N\c1ccc(N)cc1

Energy above the relaxed shape: 15.8 kcal/mol

| atom | x (Å) | y (Å) | z (Å) | Fx (kcal/mol/Å) | Fy (kcal/mol/Å) | Fz (kcal/mol/Å) |
| --- | --- | --- | --- | --- | --- | --- |
| C1 | -4.487 | -0.318 | 0.809 | -6.5 | -0.8 | 32.1 |
| C2 | -3.089 | -0.742 | 1.079 | 34.8 | -43.2 | -56.2 |
| O3 | -2.412 | -1.385 | 0.247 | -32.3 | 26.9 | 30.0 |
| C4 | -2.475 | -0.375 | 2.358 | 24.1 | 36.9 | 55.2 |
| C5 | -2.081 | 1.144 | 2.358 | -87.0 | -15.3 | 47.8 |
| C6 | -1.104 | 1.675 | 1.688 | 49.6 | 37.2 | -34.6 |
| C7 | -0.167 | 0.899 | 0.924 | 44.2 | 28.0 | -46.6 |
| N8 | 0.755 | 1.503 | 0.171 | -65.8 | 1.6 | 64.0 |
| C9 | 1.573 | 0.736 | -0.582 | 36.0 | -29.4 | -36.1 |
| C10 | 1.233 | -0.489 | -1.169 | -6.7 | -10.3 | -3.6 |
| C11 | 2.120 | -1.208 | -1.969 | -14.2 | 25.0 | 13.4 |
| C12 | 3.378 | -0.691 | -2.208 | 19.2 | -5.0 | -0.8 |
| N13 | 4.265 | -1.331 | -3.051 | -25.7 | -82.1 | -24.7 |
| C14 | 3.773 | 0.515 | -1.649 | -30.8 | 10.5 | 15.8 |
| C15 | 2.853 | 1.222 | -0.883 | 13.3 | 28.0 | 15.0 |
| H16 | -4.791 | -0.575 | -0.177 | -4.5 | -1.6 | -15.8 |
| H17 | -5.139 | -0.811 | 1.559 | 5.4 | 3.6 | -10.2 |
| H18 | -4.573 | 0.747 | 1.021 | -2.0 | 2.7 | -5.1 |
| H19 | -1.557 | -0.938 | 2.578 | -10.0 | -2.4 | -9.9 |
| H20 | -3.150 | -0.533 | 3.228 | 5.4 | 2.1 | -15.9 |
| H21 | -2.782 | 1.844 | 2.918 | 21.1 | -24.8 | -17.3 |
| H22 | -0.944 | 2.766 | 1.621 | -3.6 | -15.6 | 6.9 |
| H23 | -0.257 | -0.172 | 0.903 | 0.3 | -10.5 | 3.3 |
| H24 | 0.232 | -0.882 | -1.057 | -2.0 | 0.1 | 2.1 |
| H25 | 1.782 | -2.090 | -2.459 | -1.5 | -13.7 | -5.2 |
| H26 | 4.140 | -2.397 | -3.105 | 0.1 | 55.0 | 1.8 |
| H27 | 5.216 | -1.179 | -2.884 | 32.3 | 14.0 | 8.4 |
| H28 | 4.742 | 0.921 | -1.829 | 11.8 | 3.4 | -3.4 |
| H29 | 3.132 | 2.205 | -0.436 | -4.9 | -20.6 | -10.6 |